Proton affinities (computed, gas phase, 298.15 K, machine-learned potential, ±0.5 kcal/mol):

C=CC(C=O)N(C)C:

ion formed: atom | proton affinity (kcal/mol)
- C=CC(C=O)[NH+](C)C: N | 227.6

C=CC(C=O)NC(C)=O:

- C=CC(C=O)NC(C)=[OH+]: O | 213.6